Electron affinities of radicals, computed (isolated molecules, 298.15 K, machine-learned potential, ±0.02 eV)

radical: anion; electron affinity (eV)
- FC(F)[N]c1ccco1: FC(F)[N-]c1ccco1; 2.148
- Cc1cc(C[O])on1: Cc1cc(C[O-])on1; 2.423
- [C]#CCC(=O)ON=C: [C-]#CCC(=O)ON=C; 3.364
- C#C[CH]C(=O)ON=C: C#C[CH-]C(=O)ON=C; 2.223